Relaxed molecules: calculated positions (Å); atoms in no particular order

atom x y z
H1 2.222 -1.286 2.815
H2 3.450 -2.436 2.267
H3 3.836 -0.716 2.375
C4 2.127 0.173 0.502
C5 0.596 1.993 -0.061
C6 -0.599 2.523 -0.385
H7 4.587 -0.771 -0.046
H8 1.876 -3.269 0.503
N9 -6.576 -0.714 -1.319
H10 0.633 -2.126 1.010
H11 4.177 -2.486 -0.131
C12 3.784 -1.477 -0.260
H13 3.491 -1.352 -1.303
C14 0.918 0.586 0.098
H15 -3.757 -0.716 0.730
H16 0.156 -0.140 -0.154
C17 -2.254 0.745 0.269
C18 -4.315 0.496 -0.950
C19 2.591 -1.246 0.673
C20 -2.747 2.211 -1.572
C21 -3.462 0.094 0.079
C22 1.496 -2.259 0.356
C23 -5.566 -0.173 -1.152
C24 3.052 -1.431 2.123
H25 2.874 0.930 0.739
C26 -1.866 1.803 -0.563
H27 -4.624 1.881 -2.561
H28 -1.615 0.454 1.090
H29 1.427 2.680 0.054
C30 -3.955 1.566 -1.774
H31 1.161 -2.171 -0.678
H32 -0.645 3.591 -0.561
H33 -2.472 3.040 -2.209

Bonds of each atom but hydrogen, with their lengths:
C4: C14 1.340, C19 1.503, H25 1.090
C5: C6 1.347, C14 1.452, H29 1.084
C6: C5 1.347, C26 1.468, H32 1.083
N9: C23 1.158
C12: H7 1.090, H11 1.090, H13 1.091, C19 1.532
C14: C4 1.340, C5 1.452, H16 1.082
C17: C21 1.385, C26 1.401, H28 1.080
C18: C21 1.396, C23 1.433, C30 1.398
C19: C4 1.503, C12 1.532, C22 1.525, C24 1.533
C20: C26 1.400, C30 1.384, H33 1.081
C21: H15 1.080, C17 1.385, C18 1.396
C22: H8 1.089, H10 1.091, C19 1.525, H31 1.090
C23: N9 1.158, C18 1.433
C24: H1 1.090, H2 1.090, H3 1.091, C19 1.533
C26: C6 1.468, C17 1.401, C20 1.400
C30: C18 1.398, C20 1.384, H27 1.080

Double bonds: C4=C14, C5=C6
Triple bond: N9#C23
Aromatic bonds: C17:C21, C17:C26, C18:C21, C18:C30, C20:C26, C20:C30

SMILES: CC(C)(C)/C=C/C=C\c1ccc(C#N)cc1

Atoms in the order of the SMILES: C24, C19, C12, C22, C4, C14, C5, C6, C26, C17, C21, C18, C23, N9, C30, C20


atom x y z
H1 1.840 1.103 -1.355
C2 -1.227 -2.082 0.795
H3 1.687 -0.731 -0.120
H4 -1.661 -2.557 -0.088
O5 0.675 -1.662 -1.628
H6 0.419 1.648 -2.239
C7 0.693 -1.139 -0.297
C8 -0.424 -0.073 -0.291
O9 1.834 -2.535 -1.744
C10 -1.148 2.308 -0.113
C11 0.064 1.377 -0.117
H12 1.397 -3.366 -1.961
H13 1.175 2.609 1.262
H14 -0.827 3.349 -0.050
C15 -1.453 -0.573 0.739
C16 0.961 1.745 -1.299
H17 -0.888 -0.129 -1.281
H18 -1.250 -0.144 1.723
H19 1.730 0.940 1.225
H20 0.232 1.358 2.061
H21 0.714 -1.892 1.708
C22 0.294 -2.182 0.742
H23 -1.802 2.108 0.736
H24 -1.731 2.189 -1.028
H25 1.304 2.778 -1.208
H26 -1.661 -2.550 1.675
H27 -2.471 -0.300 0.466
H28 0.683 -3.167 0.495
C29 0.843 1.573 1.184

Bonds of each atom but hydrogen, with their lengths:
C2: H4 1.093, C15 1.527, C22 1.525, H26 1.087
O5: C7 1.430, O9 1.456
C7: H3 1.089, O5 1.430, C8 1.544, C22 1.525
C8: C7 1.544, C11 1.540, C15 1.539, H17 1.095
O9: O5 1.456, H12 0.964
C10: C11 1.528, H14 1.091, H23 1.090, H24 1.091
C11: C8 1.540, C10 1.528, C16 1.529, C29 1.529
C15: C2 1.527, C8 1.539, H18 1.092, H27 1.089
C16: H1 1.090, H6 1.089, C11 1.529, H25 1.092
C22: C2 1.525, C7 1.525, H21 1.093, H28 1.087
C29: C11 1.529, H13 1.091, H19 1.090, H20 1.090

SMILES: CC(C)(C)[C@@H]1CCC[C@H]1OO

Atoms in the order of the SMILES: C29, C11, C16, C10, C8, C15, C2, C22, C7, O5, O9


atom x y z
C1 2.395 3.115 0.806
H2 0.280 -3.598 -0.598
O3 1.340 -1.378 -1.045
C4 0.228 0.496 -0.127
C5 -2.155 -1.312 -0.144
H6 -1.707 -5.078 -0.289
H7 2.046 1.013 -1.030
H8 -4.213 -1.859 0.146
C9 -1.811 -4.002 -0.256
C10 -3.203 -2.217 -0.008
H11 4.261 3.109 0.771
O12 3.543 2.896 0.161
C13 -0.702 -3.186 -0.422
O14 0.018 3.153 0.648
H15 0.302 3.459 1.520
H16 -2.358 -0.253 -0.100
O17 2.314 3.519 1.936
C18 1.177 2.800 -0.047
C19 0.323 -0.923 -0.555
C20 -0.872 -1.805 -0.359
C21 1.198 1.353 -0.447
H22 -0.621 0.835 0.447
N23 -3.051 -3.541 -0.053
H24 1.268 3.406 -0.955

Bonds of each atom but hydrogen, with their lengths:
C1: O12 1.335, O17 1.203, C18 1.520
O3: C19 1.217
C4: C19 1.485, C21 1.333, H22 1.079
C5: C10 1.391, H16 1.079, C20 1.391
C9: H6 1.082, C13 1.387, N23 1.338
C10: C5 1.391, H8 1.083, N23 1.333
O12: C1 1.335, H11 0.966
C13: H2 1.079, C9 1.387, C20 1.393
O14: H15 0.967, C18 1.397
O17: C1 1.203
C18: C1 1.520, O14 1.397, C21 1.501, H24 1.095
C19: O3 1.217, C4 1.485, C20 1.498
C20: C5 1.391, C13 1.393, C19 1.498
C21: C4 1.333, H7 1.084, C18 1.501
N23: C9 1.338, C10 1.333

Double bonds: C1=O17, O3=C19, C4=C21
Aromatic bonds: C5:C10, C5:C20, C9:C13, C9:N23, C10:N23, C13:C20

SMILES: O=C(/C=C/[C@@H](O)C(=O)O)c1ccncc1

Atoms in the order of the SMILES: O3, C19, C4, C21, C18, O14, C1, O17, O12, C20, C13, C9, N23, C10, C5


atom x y z
C1 -2.093 1.577 -0.618
H2 1.132 -3.310 2.237
H3 -0.292 -0.629 -0.007
C4 -1.110 2.036 1.502
C5 -2.233 1.720 0.756
H6 0.210 1.986 -3.084
H7 1.614 -3.000 -0.189
C8 2.238 -1.229 0.848
C9 0.132 2.221 0.926
H10 -1.549 1.900 -3.268
C11 0.129 -1.498 -0.512
S12 -0.649 -0.259 -3.148
H13 -3.185 1.592 1.247
F14 -1.237 2.173 2.833
C15 -0.854 1.751 -1.237
H16 1.216 2.207 -0.922
H17 -0.328 -3.519 1.267
C18 0.250 2.078 -0.454
H19 -0.067 -2.020 2.164
H20 1.794 -0.405 1.410
H21 -0.679 -2.177 -0.780
S22 0.917 -0.959 -2.066
H23 -2.955 1.312 -1.216
H24 0.980 2.470 1.546
C25 -0.696 1.518 -2.705
C26 0.428 -2.800 1.581
H27 2.789 -0.805 0.009
C28 1.150 -2.192 0.384
H29 2.949 -1.740 1.497

Bonds of each atom but hydrogen, with their lengths:
C1: C5 1.388, C15 1.396, H23 1.082
C4: C5 1.385, C9 1.382, F14 1.344
C5: C1 1.388, C4 1.385, H13 1.079
C8: H20 1.092, H27 1.090, C28 1.525, H29 1.090
C9: C4 1.382, C18 1.392, H24 1.080
C11: H3 1.090, H21 1.089, S22 1.824, C28 1.525
S12: S22 2.028, C25 1.832
F14: C4 1.344
C15: C1 1.396, C18 1.392, C25 1.495
C18: C9 1.392, C15 1.392, H16 1.081
S22: C11 1.824, S12 2.028
C25: H6 1.088, H10 1.091, S12 1.832, C15 1.495
C26: H2 1.089, H17 1.090, H19 1.092, C28 1.524
C28: H7 1.094, C8 1.525, C11 1.525, C26 1.524

Aromatic bonds: C1:C5, C1:C15, C4:C5, C4:C9, C9:C18, C15:C18

SMILES: CC(C)CSSCc1ccc(F)cc1

Atoms in the order of the SMILES: C26, C28, C8, C11, S22, S12, C25, C15, C1, C5, C4, F14, C9, C18


atom x y z
O1 -1.361 3.623 0.184
H2 0.239 3.843 -1.022
H3 -2.378 -0.707 0.639
H4 -2.508 1.370 -0.489
C5 -1.541 0.902 -0.365
H6 -0.804 -1.551 2.548
C7 1.120 -2.345 2.030
N8 2.098 -2.505 1.134
H9 0.554 1.368 -0.373
C10 1.908 -1.952 -0.065
C11 -0.510 3.190 -0.545
C12 -0.368 1.698 -0.863
C13 -1.459 -0.277 0.258
N14 0.010 1.444 -3.447
H15 2.699 -2.103 -0.790
C16 -0.050 -1.641 1.779
C17 -0.231 -1.040 0.533
C18 -0.155 1.549 -2.306
H19 0.679 -0.836 -1.419
C20 0.778 -1.220 -0.413
H21 1.279 -2.806 2.996

Bonds of each atom but hydrogen, with their lengths:
O1: C11 1.201
C5: H4 1.081, C12 1.503, C13 1.336
C7: N8 1.336, C16 1.388, H21 1.082
N8: C7 1.336, C10 1.334
C10: N8 1.334, H15 1.084, C20 1.391
C11: O1 1.201, H2 1.102, C12 1.532
C12: C5 1.503, H9 1.095, C11 1.532, C18 1.466
C13: H3 1.084, C5 1.336, C17 1.472
N14: C18 1.158
C16: H6 1.081, C7 1.388, C17 1.395
C17: C13 1.472, C16 1.395, C20 1.395
C18: C12 1.466, N14 1.158
C20: C10 1.391, C17 1.395, H19 1.081

Double bonds: O1=C11, C5=C13
Triple bond: N14#C18
Aromatic bonds: C7:N8, C7:C16, N8:C10, C10:C20, C16:C17, C17:C20

SMILES: N#C[C@@H](C=O)/C=C\c1ccncc1

Atoms in the order of the SMILES: N14, C18, C12, C11, O1, C5, C13, C17, C20, C10, N8, C7, C16


atom x y z
C1 0.147 0.674 -0.212
O2 -0.712 -1.767 -0.762
H3 0.430 1.833 -1.976
C4 -1.522 -0.890 -0.674
C5 2.727 1.187 0.424
O6 -0.017 -0.514 1.824
O7 0.099 -2.401 2.945
C8 0.886 1.455 -1.073
C9 0.748 0.205 0.961
C10 -3.008 -1.036 -0.747
N11 2.005 0.449 1.276
N12 0.703 -1.826 2.157
H13 2.834 2.323 -1.392
O14 -1.186 0.422 -0.472
H15 3.755 1.363 0.708
H16 -3.440 -0.244 -1.353
H17 -3.410 -0.944 0.261
H18 -3.254 -2.011 -1.150
C19 2.214 1.719 -0.747

Bonds of each atom but hydrogen, with their lengths:
C1: C8 1.377, C9 1.399, O14 1.381
O2: C4 1.197
C4: O2 1.197, C10 1.495, O14 1.369
C5: N11 1.339, H15 1.081, C19 1.385
O6: C9 1.359, N12 1.533
O7: N12 1.147
C8: C1 1.377, H3 1.080, C19 1.393
C9: C1 1.399, O6 1.359, N11 1.319
C10: C4 1.495, H16 1.087, H17 1.089, H18 1.083
N11: C5 1.339, C9 1.319
N12: O6 1.533, O7 1.147
O14: C1 1.381, C4 1.369
C19: C5 1.385, C8 1.393, H13 1.079

Double bonds: O2=C4, O7=N12
Aromatic bonds: C1:C8, C1:C9, C5:N11, C5:C19, C8:C19, C9:N11

SMILES: CC(=O)Oc1cccnc1ON=O

Atoms in the order of the SMILES: C10, C4, O2, O14, C1, C8, C19, C5, N11, C9, O6, N12, O7